Electron affinities of radicals, computed (isolated molecules, 298.15 K, machine-learned potential, ±0.5 kcal/mol)

radical	anion	electron affinity (kcal/mol)
[NH]c1ccnc(F)n1	[NH-]c1ccnc(F)n1	69.5
[NH]c1nccc(Br)n1	[NH-]c1nccc(Br)n1	66.7
[NH]c1nccc(Cl)n1	[NH-]c1nccc(Cl)n1	65.5